## Conformers of CN(C)c1c[nH]c2cc(F)ccc12, calculated (gas phase, atoms numbered as in the SMILES, hydrogens last, ±0.1 kcal/mol)

conformer,shape,ΔE (kcal/mol)
1,C1-N2-C4-C5 -118°,0.00
2,C1-N2-C4-C5 116°,2.12